Enthalpies of homolysis (computed, gas phase, 298.15 K, some bonds left out, ±0.02 eV)

CC#CC(O)C(=O)CS

bond: radicals formed, enthalpy of homolysis (eV)
C-C: [CH3] (methyl radical) + [C]#CC(O)C(=O)CS, 5.469
O-H: CC#CC([O])C(=O)CS + [H] (hydrogen atom), 4.728
C-C: [C]#CC + O=C([CH]O)CS, 4.466
C-H: [CH2]C#CC(O)C(=O)CS + [H] (hydrogen atom), 3.959
S-H: CC#CC(O)C(=O)C[S] + [H] (hydrogen atom), 3.809
C-H: CC#CC(O)C(=O)[CH]S + [H] (hydrogen atom), 3.534
C-C: CC#CC(O)[C]=O + [CH2]S, 3.480
C-O: CC#C[CH]C(=O)CS + [OH] (hydroxyl radical), 3.352
C-H: CC#C[C](O)C(=O)CS + [H] (hydrogen atom), 3.099
C-C: CC#C[CH]O + O=[C]CS, 3.004
C-S: [CH2]C(=O)C(O)C#CC + [SH] (sulfanyl radical), 2.945

CC#CC(O)C(C)=O

C-C: [CH3] (methyl radical) + [C]#CC(O)C(C)=O, 5.466
O-H: CC#CC([O])C(C)=O + [H] (hydrogen atom), 4.693
C-C: [C]#CC + CC(=O)[CH]O, 4.466
C-H: [CH2]C(=O)C(O)C#CC + [H] (hydrogen atom), 4.178
C-H: [CH2]C#CC(O)C(C)=O + [H] (hydrogen atom), 3.951
C-C: CC#CC(O)[C]=O + [CH3] (methyl radical), 3.826
C-O: CC#C[CH]C(C)=O + [OH] (hydroxyl radical), 3.356
C-H: CC#C[C](O)C(C)=O + [H] (hydrogen atom), 3.116
C-C: CC#C[CH]O + C[C]=O (acetyl radical), 2.993

CC#CCC(=O)C(O)c1ccc(C)cc1

C-C: [CH3] (methyl radical) + [C]#CCC(=O)C(O)c1ccc(C)cc1, 5.487
C-C: [C]#CC + [CH2]C(=O)C(O)c1ccc(C)cc1, 5.110
C-H: CC#CCC(=O)C(O)c1[c]cc(C)cc1 + [H] (hydrogen atom), 4.892
C-H: CC#CCC(=O)C(O)c1c[c]c(C)cc1 + [H] (hydrogen atom), 4.880
O-H: CC#CCC(=O)C([O])c1ccc(C)cc1 + [H] (hydrogen atom), 4.662
C-C: CC#CCC(=O)C(O)c1cc[c]cc1 + [CH3] (methyl radical), 4.488
C-H: [CH2]C#CCC(=O)C(O)c1ccc(C)cc1 + [H] (hydrogen atom), 3.953
C-H: [CH2]c1ccc(C(O)C(=O)CC#CC)cc1 + [H] (hydrogen atom), 3.877
C-C: CC#CCC(=O)[CH]O + Cc1cc[c]cc1, 3.664
C-H: CC#C[CH]C(=O)C(O)c1ccc(C)cc1 + [H] (hydrogen atom), 3.644
C-O: CC#CCC(=O)[CH]c1ccc(C)cc1 + [OH] (hydroxyl radical), 3.475
C-C: [CH2]C#CC + Cc1ccc(C(O)[C]=O)cc1, 3.280
C-H: CC#CCC(=O)[C](O)c1ccc(C)cc1 + [H] (hydrogen atom), 3.269
C-C: CC#CC[C]=O + Cc1ccc([CH]O)cc1, 3.114

CC(=O)C(N)O

O-H: CC(=O)C(N)[O] + [H] (hydrogen atom), 4.590
N-H: CC(=O)C([NH])O + [H] (hydrogen atom), 4.400
C-H: [CH2]C(=O)C(N)O + [H] (hydrogen atom), 4.153
C-C: [CH3] (methyl radical) + NC(O)[C]=O, 3.856
C-C: C[C]=O (acetyl radical) + N[CH]O, 3.518
C-H: CC(=O)[C](N)O + [H] (hydrogen atom), 3.254
C-N: CC(=O)[CH]O + [NH2] (amino radical), 3.171

CC(=O)C(O)B(O)O

B-O: CC(=O)C(O)[B]O + [OH] (hydroxyl radical), 6.561
O-H: CC(=O)C(O)B([O])O + [H] (hydrogen atom), 4.981
O-H: CC(=O)C([O])B(O)O + [H] (hydrogen atom), 4.501
C-H: [CH2]C(=O)C(O)B(O)O + [H] (hydrogen atom), 4.178
C-C: [CH3] (methyl radical) + O=[C]C(O)B(O)O, 3.849
C-B: CC(=O)[CH]O + O[B]O, 3.775
C-O: CC(=O)[CH]B(O)O + [OH] (hydroxyl radical), 3.707
C-H: CC(=O)[C](O)B(O)O + [H] (hydrogen atom), 3.344
C-C: C[C]=O (acetyl radical) + O[CH]B(O)O, 3.251

CC(=O)C(O)C#N

O-H: CC(=O)C([O])C#N + [H] (hydrogen atom), 4.745
C-H: [CH2]C(=O)C(O)C#N + [H] (hydrogen atom), 4.182
C-C: CC(=O)[CH]O + [C]#N, 4.168
C-C: [CH3] (methyl radical) + N#CC(O)[C]=O, 3.928
C-O: CC(=O)[CH]C#N + [OH] (hydroxyl radical), 3.556
C-H: CC(=O)[C](O)C#N + [H] (hydrogen atom), 3.301
C-C: C[C]=O (acetyl radical) + N#C[CH]O, 3.073

CC(=O)C(O)C(=O)O

O-H: CC(=O)C(O)C([O])=O + [H] (hydrogen atom), 4.903
O-H: CC(=O)C([O])C(=O)O + [H] (hydrogen atom), 4.841
C-O: CC(=O)C(O)[C]=O + [OH] (hydroxyl radical), 4.804
C-H: [CH2]C(=O)C(O)C(=O)O + [H] (hydrogen atom), 4.164
C-C: [CH3] (methyl radical) + O=[C]C(O)C(=O)O, 3.905
C-O: CC(=O)[CH]C(=O)O + [OH] (hydroxyl radical), 3.841
C-H: CC(=O)[C](O)C(=O)O + [H] (hydrogen atom), 3.317
C-C: CC(=O)[CH]O + O=[C]O, 3.178
C-C: C[C]=O (acetyl radical) + O=C(O)[CH]O, 3.001

CC(=O)C(O)C(C)(C)C

O-H: CC(=O)C([O])C(C)(C)C + [H] (hydrogen atom), 4.588
C-H: [CH2]C(C)(C)C(O)C(C)=O + [H] (hydrogen atom), 4.360
C-H: [CH2]C(=O)C(O)C(C)(C)C + [H] (hydrogen atom), 4.133
C-O: CC(=O)[CH]C(C)(C)C + [OH] (hydroxyl radical), 3.845
C-C: C[C](C)C(O)C(C)=O + [CH3] (methyl radical), 3.684
C-C: [CH3] (methyl radical) + CC(C)(C)C(O)[C]=O, 3.670
C-H: CC(=O)[C](O)C(C)(C)C + [H] (hydrogen atom), 3.509
C-C: C[C]=O (acetyl radical) + CC(C)(C)[CH]O, 3.475
C-C: CC(=O)[CH]O + C[C](C)C (tert-butyl radical), 2.910